**Conformers (calculated, isolated molecules, atoms numbered as in the SMILES, hydrogens last, from a machine-learned potential, ±0.1 kcal/mol)**

CC(=O)[C@H]1COC(=O)[C@H]1Oc1ccccc1

conformer: shape | relative energy (kcal/mol)
1: C1-C2-C4-C5 -170°; C7-C9-O10-C11 -91°; C9-O10-C11-C12 21° | 0.00
2: C1-C2-C4-C5 -61°; C7-C9-O10-C11 -94°; C9-O10-C11-C12 29° | 1.98
3: C1-C2-C4-C5 -169°; C7-C9-O10-C11 -75°; C9-O10-C11-C12 -55° | 2.33
4: C1-C2-C4-C5 171°; C7-C9-O10-C11 -157°; C9-O10-C11-C12 173° | 2.63

CC(=O)[C@H]1COC(=O)[C@@H]1Oc1ccccc1

1: C1-C2-C4-C5 168°; C7-C9-O10-C11 94°; C9-O10-C11-C12 -26° | 0.00
2: C1-C2-C4-C5 -176°; C7-C9-O10-C11 94°; C9-O10-C11-C12 -25° | 0.02
3: C1-C2-C4-C5 131°; C7-C9-O10-C11 161°; C9-O10-C11-C12 -8° | 0.53
4: C1-C2-C4-C5 127°; C7-C9-O10-C11 173°; C9-O10-C11-C12 -24° | 0.54
5: C1-C2-C4-C5 152°; C7-C9-O10-C11 93°; C9-O10-C11-C12 84° | 1.43

CC(=O)C[C@H]1C(=O)OC[C@H]1C(C)C

1: C1-C2-C4-C5 179°; C2-C4-C5-C6 171°; C9-C10-C11-C12 -73° | 0.00
2: C1-C2-C4-C5 174°; C2-C4-C5-C6 169°; C9-C10-C11-C12 61° | 1.94
3: C1-C2-C4-C5 -115°; C2-C4-C5-C6 75°; C9-C10-C11-C12 -56° | 2.18
4: C1-C2-C4-C5 99°; C2-C4-C5-C6 -50°; C9-C10-C11-C12 -54° | 2.26
5: C1-C2-C4-C5 47°; C2-C4-C5-C6 60°; C9-C10-C11-C12 -178° | 2.75

CC(=O)C[C@H]1C(=O)OC[C@@H]1C(C)C

1: C1-C2-C4-C5 172°; C2-C4-C5-C6 -56°; C9-C10-C11-C12 -175° | 0.00
2: C1-C2-C4-C5 -134°; C2-C4-C5-C6 77°; C9-C10-C11-C12 61° | 0.12
3: C1-C2-C4-C5 172°; C2-C4-C5-C6 157°; C9-C10-C11-C12 -62° | 0.14
4: C1-C2-C4-C5 -179°; C2-C4-C5-C6 172°; C9-C10-C11-C12 71° | 0.59
5: C1-C2-C4-C5 175°; C2-C4-C5-C6 -59°; C9-C10-C11-C12 -60° | 0.61

CC(=O)C[C@H]1C(=O)OC[C@H]1[C@H]1CO1

1: C1-C2-C4-C5 -180°; C2-C4-C5-C6 173°; C9-C10-C11-C12 -145° | 0.00
2: C1-C2-C4-C5 165°; C2-C4-C5-C6 168°; C9-C10-C11-C12 -21° | 0.30
3: C1-C2-C4-C5 161°; C2-C4-C5-C6 -178°; C9-C10-C11-C12 85° | 1.30
4: C1-C2-C4-C5 -134°; C2-C4-C5-C6 74°; C9-C10-C11-C12 -146° | 1.45
5: C1-C2-C4-C5 -177°; C2-C4-C5-C6 172°; C9-C10-C11-C12 -26° | 1.76

CC(=O)C[C@H]1C(=O)OC[C@H]1[C@@H]1CO1

1: C1-C2-C4-C5 162°; C2-C4-C5-C6 175°; C9-C10-C11-C12 -104° | 0.00
2: C1-C2-C4-C5 177°; C2-C4-C5-C6 173°; C9-C10-C11-C12 29° | 1.09
3: C1-C2-C4-C5 -177°; C2-C4-C5-C6 172°; C9-C10-C11-C12 28° | 1.10
4: C1-C2-C4-C5 173°; C2-C4-C5-C6 -52°; C9-C10-C11-C12 -102° | 1.96